**Computed proton affinities of [SiH3]C1C=COC=C1 (isolated molecules, 298.15 K, ±1.8 kJ/mol)**

{"ion_formed": "[SiH3]C1C=C[OH+]C=C1", "atom": "O", "proton_affinity_kj_per_mol": 760}